Vibrations (calculated, isolated molecules, harmonic)

**Sc1cc(C[C@H]2CCCC[C@@H]2Cl)co1, C11H15ClOS**

Vibrational wavenumbers, cm⁻¹: 24, 44, 57, 97, 139, 166, 176, 192, 239, 292, 326, 339, 351, 360, 382, 438, 480, 494, 544, 620, 646, 731, 758, 785, 811, 830, 842, 878, 896, 936, 937, 962, 967, 982, 1003, 1068, 1076, 1092, 1103, 1118, 1124, 1156, 1159, 1193, 1223, 1235, 1244, 1280, 1289, 1305, 1316, 1334, 1361, 1374, 1377, 1384, 1390, 1404, 1410, 1489, 1490, 1492, 1496, 1508, 1532, 1646, 2677, 3003, 3015, 3021, 3027, 3033, 3038, 3061, 3081, 3083, 3086, 3093, 3101, 3258, 3274
Zero-point energy: 629.5 kJ/mol
Entropy at 298.15 K (vibrations below 60 cm^-1 counted as 60): 493.5 J/(mol K)
Rotational constants (GHz): 0.983, 0.240, 0.219

**Sc1ccc(CC[C@]23CC[C@H]2CCCN3)c(Cl)c1, C15H20ClNS**

Vibrational wavenumbers, cm⁻¹: 23, 37, 46, 74, 93, 119, 140, 173, 186, 192, 194, 265, 292, 311, 347, 356, 384, 397, 398, 430, 458, 465, 491, 512, 580, 608, 625, 653, 698, 710, 729, 768, 790, 820, 840, 841, 881, 882, 892, 900, 935, 940, 947, 966, 971, 983, 1002, 1023, 1048, 1070, 1078, 1106, 1119, 1124, 1136, 1153, 1176, 1188, 1197, 1226, 1233, 1237, 1256, 1258, 1279, 1291, 1294, 1302, 1323, 1345, 1363, 1372, 1377, 1384, 1390, 1400, 1422, 1478, 1482, 1483, 1488, 1490, 1501, 1505, 1508, 1516, 1596, 1640, 2719, 3014, 3018, 3020, 3028, 3045, 3052, 3056, 3060, 3061, 3074, 3076, 3084, 3109, 3110, 3123, 3180, 3196, 3198, 3507
Zero-point energy: 842.9 kJ/mol
Entropy at 298.15 K (vibrations below 60 cm^-1 counted as 60): 554.2 J/(mol K)
Rotational constants (GHz): 0.605, 0.198, 0.178